Vibrations (calculated, isolated molecules, harmonic)

**O=C(O)[C@H]1CC[C@@H]2CNC[C@]2(C(F)(F)F)C1, C10H14F3NO2**

Harmonic vibrations (cm^-1): 29, 48, 65, 90, 119, 136, 216, 236, 240, 282, 288, 304, 329, 355, 406, 423, 483, 523, 552, 571, 596, 619, 631, 688, 703, 751, 768, 820, 830, 845, 896, 921, 940, 960, 983, 996, 1038, 1063, 1089, 1106, 1122, 1137, 1150, 1166, 1177, 1191, 1212, 1220, 1236, 1249, 1271, 1284, 1297, 1315, 1338, 1344, 1352, 1356, 1379, 1389, 1405, 1408, 1440, 1453, 1492, 1499, 1508, 1530, 1543, 1814, 3026, 3032, 3037, 3042, 3053, 3060, 3072, 3080, 3081, 3090, 3099, 3108, 3585, 3771
Zero-point energy: 6.655 eV
Entropy at 298.15 K (vibrations below 60 cm^-1 counted as 60): 497.3 J/(mol K)
Rotational constants (GHz): 0.860, 0.389, 0.320

**O=C(O)[C@H]1CC[C@@H]2CNC[C@@]2(C(F)(F)F)C1, C10H14F3NO2**

Harmonic vibrations (cm^-1): 34, 48, 84, 133, 152, 163, 205, 240, 256, 283, 288, 308, 340, 368, 389, 465, 484, 517, 553, 570, 589, 592, 621, 667, 713, 741, 748, 780, 820, 872, 885, 932, 948, 955, 990, 1006, 1042, 1088, 1099, 1119, 1125, 1138, 1146, 1158, 1174, 1183, 1203, 1210, 1230, 1239, 1246, 1285, 1299, 1328, 1337, 1346, 1353, 1368, 1382, 1387, 1415, 1426, 1433, 1460, 1492, 1501, 1510, 1522, 1539, 1812, 2986, 3023, 3040, 3041, 3054, 3060, 3083, 3091, 3102, 3108, 3110, 3115, 3582, 3771
Zero-point energy: 6.664 eV
Entropy at 298.15 K (vibrations below 60 cm^-1 counted as 60): 487.6 J/(mol K)
Rotational constants (GHz): 0.907, 0.384, 0.354

**O=C(O)[C@H]1CC[C@@H]2COCN[C@H]2C[C@H](F)C1, C11H18FNO3**

Harmonic vibrations (cm^-1): 38, 39, 80, 107, 119, 147, 186, 210, 246, 257, 301, 328, 368, 375, 403, 415, 434, 458, 477, 503, 519, 588, 608, 653, 694, 751, 765, 808, 835, 851, 876, 939, 944, 955, 969, 978, 1016, 1031, 1070, 1084, 1101, 1116, 1127, 1135, 1150, 1160, 1172, 1176, 1194, 1201, 1238, 1263, 1270, 1285, 1304, 1309, 1322, 1327, 1343, 1349, 1365, 1374, 1381, 1389, 1400, 1407, 1412, 1418, 1429, 1434, 1487, 1492, 1498, 1500, 1502, 1504, 1511, 1815, 2961, 3000, 3005, 3011, 3030, 3036, 3043, 3051, 3057, 3068, 3082, 3097, 3098, 3106, 3114, 3137, 3500, 3772
Zero-point energy: 8.025 eV
Entropy at 298.15 K (vibrations below 60 cm^-1 counted as 60): 500.8 J/(mol K)
Rotational constants (GHz): 0.950, 0.307, 0.251